Calculated conformers (isolated molecules, atoms numbered as in the SMILES, hydrogens last, from a machine-learned potential, ±0.004 eV):

**C[P@H]OC(C)=O**

conformer,shape,ΔE (eV)
1,C1-P2-O3-C4 79°; P2-O3-C4-C5 173°,0.000
2,C1-P2-O3-C4 142°; P2-O3-C4-C5 3°,0.248
3,C1-P2-O3-C4 166°; P2-O3-C4-C5 8°,0.250

**CC(C)[C@H]1C[C@H](N(C)C)[C@H]2c3cn[nH]c3CCCC[C@H]21**

conformer,shape,ΔE (eV)
1,C1-C2-C4-C5 61°; C5-C6-N7-C8 -53°,0.000
2,C1-C2-C4-C5 175°; C5-C6-N7-C8 -172°,0.044
3,C1-C2-C4-C5 61°; C5-C6-N7-C8 70°,0.078
4,C1-C2-C4-C5 175°; C5-C6-N7-C8 -67°,0.085
5,C1-C2-C4-C5 -56°; C5-C6-N7-C8 179°,0.088

**C#CC[C@H](N=O)c1cccs1**

conformer,shape,ΔE (eV)
1,C2-C3-C4-N5 -65°; C3-C4-N5-O6 128°; C3-C4-C7-C8 -133°,0.000
2,C2-C3-C4-N5 -178°; C3-C4-N5-O6 126°; C3-C4-C7-C8 -136°,0.009
3,C2-C3-C4-N5 -66°; C3-C4-N5-O6 -18°; C3-C4-C7-C8 67°,0.036
4,C2-C3-C4-N5 62°; C3-C4-N5-O6 111°; C3-C4-C7-C8 73°,0.080

**COC(=O)c1csc(O)n1**

conformer,shape,ΔE (eV)
1,C1-O2-C3-O4 0°; O2-C3-C5-C6 180°; S7-C8-O9-H15 -180°,0.000
2,C1-O2-C3-O4 0°; O2-C3-C5-C6 0°; S7-C8-O9-H15 180°,0.019
3,C1-O2-C3-O4 0°; O2-C3-C5-C6 179°; S7-C8-O9-H15 2°,0.182
4,C1-O2-C3-O4 0°; O2-C3-C5-C6 1°; S7-C8-O9-H15 2°,0.216

**CCC(=O)c1cccc(N(C)C)c1**

conformer,shape,ΔE (eV)
1,C1-C2-C3-O4 0°; C2-C3-C5-C6 2°; C8-C9-N10-C11 165°,0.000
2,C1-C2-C3-O4 0°; C2-C3-C5-C6 179°; C8-C9-N10-C11 163°,0.031
3,C1-C2-C3-O4 99°; C2-C3-C5-C6 -7°; C8-C9-N10-C11 -164°,0.045

**CC(=O)[C@H]1C[C@H]1C(=O)[C@H]1CCC[C@H](OC(F)(F)F)N1**

conformer,shape,ΔE (eV)
1,C1-C2-C4-C5 151°; C5-C6-C7-O8 148°; C6-C7-C9-C10 -173°; C12-C13-O14-C15 148°; C13-O14-C15-F16 56°; C7 on C9 equatorial; O14 on C13 axial,0.000
2,C1-C2-C4-C5 143°; C5-C6-C7-O8 -43°; C6-C7-C9-C10 99°; C12-C13-O14-C15 146°; C13-O14-C15-F16 175°; C7 on C9 equatorial; O14 on C13 axial; hydrogen bond N19-H···O3 2.27 Å,0.013
3,C1-C2-C4-C5 -157°; C5-C6-C7-O8 11°; C6-C7-C9-C10 -176°; C12-C13-O14-C15 151°; C13-O14-C15-F16 177°; C7 on C9 equatorial; O14 on C13 axial,0.070
4,C1-C2-C4-C5 129°; C5-C6-C7-O8 -18°; C6-C7-C9-C10 -60°; C12-C13-O14-C15 147°; C13-O14-C15-F16 175°; C7 on C9 equatorial; O14 on C13 axial,0.095
5,C1-C2-C4-C5 161°; C5-C6-C7-O8 -13°; C6-C7-C9-C10 -92°; C12-C13-O14-C15 146°; C13-O14-C15-F16 175°; C7 on C9 equatorial; O14 on C13 axial,0.096